Tautomers, calculated (gas phase, 298.15 K, ±1.2 to 3 kJ/mol)

| tautomer A | tautomer B | ΔH (A to B) (kJ/mol) | ΔG (A to B) (kJ/mol) | B at equilibrium (%) |
| --- | --- | --- | --- | --- |
| C=C(O)OC(C)C=CO | CC(=O)OC(C)CC=O | -146.7 | -152.1 | >99 |
| C=C(O)OC(C)CC=O | CC(=O)OC(C)CC=O | -109.1 | -112.0 | >99 |
| CC(=O)OC(C)C=CO | CC(=O)OC(C)CC=O | -34.2 | -35.8 | >99 |
| C=C(O)OC(C=CO)CCc1ccccc1 | CC(=O)OC(CC=O)CCc1ccccc1 | -145.7 | -149.7 | >99 |
| CC(=O)OC(C=CO)CCc1ccccc1 | CC(=O)OC(CC=O)CCc1ccccc1 | -18.3 | -20.2 | >99 |
| C=C(O)OC(CC=O)CCc1ccccc1 | CC(=O)OC(CC=O)CCc1ccccc1 | -109.8 | -113.3 | >99 |
| CC(=O)OCC(C=CO)c1cccs1 | CC(=O)OCC(CC=O)c1cccs1 | -41.3 | -39.7 | >99 |
| C=C(O)OCC(CC=O)c1cccs1 | CC(=O)OCC(CC=O)c1cccs1 | -108.6 | -109.7 | >99 |
| C=C(O)OCC(C=CO)c1cccs1 | CC(=O)OCC(CC=O)c1cccs1 | -144.3 | -145.1 | >99 |
| CC(Br)C=CO | CC(Br)CC=O | -33.3 | -32.8 | >99 |
| CC(C)(C)C(C=CO)CC=O | CC(C)(C)C(CC=O)CC=O | -30.7 | -29.8 | >99 |
| CC(C)(C)C(C=CO)C=CO | CC(C)(C)C(CC=O)CC=O | -52.3 | -57.8 | >99 |
| CC(C)(C)C(C=CO)CCCl | CC(C)(C)C(CC=O)CCCl | -25.7 | -24.8 | >99 |